Calculated isomers of C13H24N2O2S (isolated molecules, 298.15 K, machine-learned potential, ±0.012 eV):

| isomer | enthalpy above the lowest of these (eV) |
| --- | --- |
| CC(=O)[C@@H](N)[C@@]1(CS[C@]2(C)CCCO2)CCCN1 | 0.067 |
| CC(=O)[C@@H](N)[C@@]1(CS[C@@]2(C)CCCO2)CCCN1 | 0.033 |
| CC(=O)[C@@H](N)[C@]1(CS[C@@]2(C)CCCO2)CCCN1 | 0.016 |
| CC(=O)[C@@H](N)[C@]1(CS[C@]2(C)CCCO2)CCCN1 | 0.000 |